Computed reaction enthalpies from bond strengths (gas phase, 298.15 K, bond dissociation enthalpies in kcal/mol, machine-learned potential, ±0.5 kcal/mol)

COc1n[nH]cc1C#N + OO (hydrogen peroxide) → COc1n[nH]cc1O + N#CO; broken C-C in COc1n[nH]cc1C#N 143.0, O-O in OO (hydrogen peroxide) 50.1; formed C-O in COc1n[nH]cc1O 114.2, C-O in N#CO 117.6; ΔH 193.1 - 231.8 = -38.7 kcal/mol